**Conformers, calculated (isolated molecules, atoms numbered as in the SMILES, hydrogens last, from a machine-learned potential, ±0.4 kJ/mol)**

C=C[C@]1(OCF)[C@H](C(C)=O)C[C@@](Cl)(NN)[C@@H]1S:

| conformer | shape | ΔE (kJ/mol) |
| --- | --- | --- |
| 1 | C1-C2-C3-O4 134°; C2-C3-O4-C5 33°; C3-O4-C5-F6 -84°; C3-C7-C8-C9 53°; C11-C12-N14-N15 -66° | 0.00 |
| 2 | C1-C2-C3-O4 -160°; C2-C3-O4-C5 68°; C3-O4-C5-F6 89°; C3-C7-C8-C9 72°; C11-C12-N14-N15 -180° | 2.74 |
| 3 | C1-C2-C3-O4 -9°; C2-C3-O4-C5 -95°; C3-O4-C5-F6 66°; C3-C7-C8-C9 -55°; C11-C12-N14-N15 -62° | 8.41 |
| 4 | C1-C2-C3-O4 132°; C2-C3-O4-C5 148°; C3-O4-C5-F6 69°; C3-C7-C8-C9 56°; C11-C12-N14-N15 173° | 9.41 |
| 5 | C1-C2-C3-O4 14°; C2-C3-O4-C5 71°; C3-O4-C5-F6 87°; C3-C7-C8-C9 -170°; C11-C12-N14-N15 -62° | 9.49 |

C=C[C@]1(OCF)[C@@H](C(C)=O)C[C@](Cl)(NN)[C@@H]1S:

| conformer | shape | ΔE (kJ/mol) |
| --- | --- | --- |
| 1 | C1-C2-C3-O4 104°; C2-C3-O4-C5 -28°; C3-O4-C5-F6 -70°; C3-C7-C8-C9 -106°; C11-C12-N14-N15 65° | 0.00 |
| 2 | C1-C2-C3-O4 -20°; C2-C3-O4-C5 -67°; C3-O4-C5-F6 -83°; C3-C7-C8-C9 34°; C11-C12-N14-N15 58° | 5.56 |
| 3 | C1-C2-C3-O4 -31°; C2-C3-O4-C5 -51°; C3-O4-C5-F6 111°; C3-C7-C8-C9 -109°; C11-C12-N14-N15 62° | 10.30 |
| 4 | C1-C2-C3-O4 26°; C2-C3-O4-C5 49°; C3-O4-C5-F6 -121°; C3-C7-C8-C9 -97°; C11-C12-N14-N15 165° | 10.43 |
| 5 | C1-C2-C3-O4 -20°; C2-C3-O4-C5 -66°; C3-O4-C5-F6 111°; C3-C7-C8-C9 -134°; C11-C12-N14-N15 59° | 11.46 |